# Conformers, calculated (isolated molecules, atoms numbered as in the SMILES, hydrogens last, from a machine-learned potential, ±0.1 kcal/mol)

## O=CCC(=O)OCC(F)(F)F

| conformer | shape | ΔE (kcal/mol) |
| --- | --- | --- |
| 1 | O1-C2-C3-C4 -1°; C2-C3-C4-O5 97°; C3-C4-O6-C7 175°; C4-O6-C7-C8 -180°; O6-C7-C8-F9 61° | 0.00 |
| 2 | O1-C2-C3-C4 2°; C2-C3-C4-O5 96°; C3-C4-O6-C7 177°; C4-O6-C7-C8 105°; O6-C7-C8-F9 60° | 0.05 |
| 3 | O1-C2-C3-C4 -133°; C2-C3-C4-O5 -4°; C3-C4-O6-C7 177°; C4-O6-C7-C8 -102°; O6-C7-C8-F9 59° | 0.15 |
| 4 | O1-C2-C3-C4 137°; C2-C3-C4-O5 5°; C3-C4-O6-C7 179°; C4-O6-C7-C8 179°; O6-C7-C8-F9 60° | 0.17 |
| 5 | O1-C2-C3-C4 -145°; C2-C3-C4-O5 -22°; C3-C4-O6-C7 -179°; C4-O6-C7-C8 105°; O6-C7-C8-F9 -60° | 0.31 |

## C=CC#CCCl

| conformer | shape | ΔE (kcal/mol) |
| --- | --- | --- |
| 1 | differs in other angles | 0.00 |
| 2 | differs in other angles | 0.02 |

## C[C@@H]1C[C@@H]1S

| conformer | shape | ΔE (kcal/mol) |
| --- | --- | --- |
| 1 | C3-C4-S5-H13 -145° | 0.00 |
| 2 | C3-C4-S5-H13 70° | 0.45 |